**Hydrogenation of the C#C bond to C=C with [H][H] by substituent, calculated (isolated molecules, 298.15 K, machine-learned potential, ±0.6 kcal/mol)**

substituent: molecule; product; reaction enthalpy (kcal/mol)
- methylsulfonyl: C=CCC#CCS(C)(=O)=O; C=CCC=CCS(C)(=O)=O; -40.6
- benzyl: C=CCC#CCCc1ccccc1; C=CCC=CCCc1ccccc1; -39.0
- bromo: C=CCC#CCBr; C=CCC=CCBr; -41.5
- methoxy: C=CCC#CCOC; C=CCC=CCOC; -40.4
- cyclopropyl: C=CCC#CCC1CC1; C=CCC=CCC1CC1; -38.4